Enthalpies of homolysis, calculated (gas phase, 298.15 K, some bonds left out, from a machine-learned potential, ±0.5 kcal/mol)

CS(=O)CC(=O)CCO:

bond	radicals formed	enthalpy of homolysis (kcal/mol)
C-S	[CH3] (methyl radical) + O=[S]CC(=O)CCO	56.7
C-S	C[S]=O + [CH2]C(=O)CCO	49.2
C-C	[CH2]S(C)=O + O=[C]CCO	85.7
C-C	CS(=O)C[C]=O + [CH2]CO	89.4
C-C	[CH2]C(=O)CS(C)=O + [CH2]O	83.9
C-O	[CH2]CC(=O)CS(C)=O + [OH] (hydroxyl radical)	96.8
C-H	[CH2]S(=O)CC(=O)CCO + [H] (hydrogen atom)	102.0
C-H	CS(=O)[CH]C(=O)CCO + [H] (hydrogen atom)	95.6
C-H	CS(=O)CC(=O)[CH]CO + [H] (hydrogen atom)	94.6
C-H	CS(=O)CC(=O)C[CH]O + [H] (hydrogen atom)	92.9
O-H	CS(=O)CC(=O)CC[O] + [H] (hydrogen atom)	108.5

CS(=O)CC(=O)CO:

bond	radicals formed	enthalpy of homolysis (kcal/mol)
C-S	[CH3] (methyl radical) + O=[S]CC(=O)CO	57.4
C-S	C[S]=O + [CH2]C(=O)CO	49.4
C-C	[CH2]S(C)=O + O=[C]CO	87.7
C-C	CS(=O)C[C]=O + [CH2]O	85.8
C-O	[CH2]C(=O)CS(C)=O + [OH] (hydroxyl radical)	91.0
C-H	[CH2]S(=O)CC(=O)CO + [H] (hydrogen atom)	102.2
C-H	CS(=O)[CH]C(=O)CO + [H] (hydrogen atom)	96.2
C-H	CS(=O)CC(=O)[CH]O + [H] (hydrogen atom)	80.3
O-H	CS(=O)CC(=O)C[O] + [H] (hydrogen atom)	108.8

CS(=O)CC(=O)Cl:

bond	radicals formed	enthalpy of homolysis (kcal/mol)
C-S	[CH3] (methyl radical) + O=[S]CC(=O)Cl	55.0
C-S	C[S]=O + [CH2]C(=O)Cl	45.7
C-C	[CH2]S(C)=O + O=[C]Cl	82.7
C-Cl	CS(=O)C[C]=O + [Cl] (chlorine atom)	82.5
C-H	[CH2]S(=O)CC(=O)Cl + [H] (hydrogen atom)	101.7
C-H	CS(=O)[CH]C(=O)Cl + [H] (hydrogen atom)	93.1

CS(=O)CC(=O)Oc1ccccc1:

bond	radicals formed	enthalpy of homolysis (kcal/mol)
C-S	[CH3] (methyl radical) + O=[S]CC(=O)Oc1ccccc1	56.1
C-S	C[S]=O + [CH2]C(=O)Oc1ccccc1	49.0
C-O	CS(=O)C[C]=O + [O]c1ccccc1 (phenoxy radical)	77.1
C-O	CS(=O)CC([O])=O + [c]1ccccc1 (phenyl radical)	102.9
C-H	[CH2]S(=O)CC(=O)Oc1ccccc1 + [H] (hydrogen atom)	103.0
C-H	CS(=O)[CH]C(=O)Oc1ccccc1 + [H] (hydrogen atom)	95.6
C-H	CS(=O)CC(=O)Oc1[c]cccc1 + [H] (hydrogen atom)	114.7
C-H	CS(=O)CC(=O)Oc1c[c]ccc1 + [H] (hydrogen atom)	112.9
C-H	CS(=O)CC(=O)Oc1cc[c]cc1 + [H] (hydrogen atom)	113.3

CS(=O)CC(N)=O:

bond	radicals formed	enthalpy of homolysis (kcal/mol)
C-S	[CH3] (methyl radical) + NC(=O)C[S]=O	56.9
C-S	C[S]=O + [CH2]C(N)=O	53.7
C-C	[CH2]S(C)=O + N[C]=O	90.1
C-N	CS(=O)C[C]=O + [NH2] (amino radical)	103.7
C-H	[CH2]S(=O)CC(N)=O + [H] (hydrogen atom)	102.0
C-H	CS(=O)[CH]C(N)=O + [H] (hydrogen atom)	97.3
N-H	CS(=O)CC([NH])=O + [H] (hydrogen atom)	114.5

CSC(=O)CB(O)O:

bond	radicals formed	enthalpy of homolysis (kcal/mol)
C-S	[CH3] (methyl radical) + O=C([S])CB(O)O	78.2
C-S	C[S] + O=[C]CB(O)O	76.8
C-C	CS[C]=O + [CH2]B(O)O	83.7
C-B	[CH2]C(=O)SC + O[B]O	103.8
B-O	CSC(=O)C[B]O + [OH] (hydroxyl radical)	150.3
C-H	[CH2]SC(=O)CB(O)O + [H] (hydrogen atom)	95.9
C-H	CSC(=O)[CH]B(O)O + [H] (hydrogen atom)	92.5
O-H	CSC(=O)CB([O])O + [H] (hydrogen atom)	116.3

CSC(=O)CC(=O)O:

bond	radicals formed	enthalpy of homolysis (kcal/mol)
C-S	[CH3] (methyl radical) + O=C(O)CC(=O)[S]	78.9
C-S	C[S] + O=[C]CC(=O)O	75.3
C-C	CS[C]=O + [CH2]C(=O)O	76.1
C-C	[CH2]C(=O)SC + O=[C]O	84.7
C-O	CSC(=O)C[C]=O + [OH] (hydroxyl radical)	108.9
C-H	[CH2]SC(=O)CC(=O)O + [H] (hydrogen atom)	95.9
C-H	CSC(=O)[CH]C(=O)O + [H] (hydrogen atom)	91.1
O-H	CSC(=O)CC([O])=O + [H] (hydrogen atom)	110.6

CSC(=O)CC(C)(C)C:

bond	radicals formed	enthalpy of homolysis (kcal/mol)
C-S	[CH3] (methyl radical) + CC(C)(C)CC(=O)[S]	77.6
C-S	C[S] + CC(C)(C)C[C]=O	74.7
C-C	CS[C]=O + [CH2]C(C)(C)C	83.4
C-C	[CH2]C(=O)SC + C[C](C)C (tert-butyl radical)	81.9
C-C	CSC(=O)C[C](C)C + [CH3] (methyl radical)	86.4
C-H	[CH2]SC(=O)CC(C)(C)C + [H] (hydrogen atom)	95.4
C-H	CSC(=O)[CH]C(C)(C)C + [H] (hydrogen atom)	93.3
C-H	[CH2]C(C)(C)CC(=O)SC + [H] (hydrogen atom)	102.6